**Bonds broken and formed (calculated, gas phase, 298.15 K, bond dissociation enthalpies in kJ/mol, ±1.9 kJ/mol)**

O=C(F)CCl + methane, C -> CC(=O)F + chloromethane, CCl: ΔH -14.8 kJ/mol
  broken: C-C in O=C(F)CCl 370.5, C-H in methane, C 438.0
  formed: C-C in CC(=O)F 408.5, C-H in chloromethane, CCl 414.8

CC(=O)OC=CCN + water, O -> hydroxylamine, NO + CC=COC(C)=O: ΔH 160.9 kJ/mol
  broken: N-C in CC(=O)OC=CCN 291.8, O-H in water, O 496.4
  formed: N-O in hydroxylamine, NO 265.9, C-H in CC=COC(C)=O 361.4